Conformers, computed (gas phase, atoms numbered as in the SMILES, hydrogens last, from a machine-learned potential, ±0.4 kJ/mol):

N=C(CC1CCC1)OCc1cccs1

conformer: shape, ΔE (kJ/mol)
1: N1-C2-C3-C4 -110°; C2-C3-C4-C5 60°; N1-C2-O8-C9 14°; C2-O8-C9-C10 78°; O8-C9-C10-C11 -102°, 0.0
2: N1-C2-C3-C4 114°; C2-C3-C4-C5 -171°; N1-C2-O8-C9 -2°; C2-O8-C9-C10 -176°; O8-C9-C10-C11 -115°, 4.2
3: N1-C2-C3-C4 119°; C2-C3-C4-C5 -167°; N1-C2-O8-C9 2°; C2-O8-C9-C10 84°; O8-C9-C10-C11 -100°, 4.5
4: N1-C2-C3-C4 5°; C2-C3-C4-C5 174°; N1-C2-O8-C9 -1°; C2-O8-C9-C10 -179°; O8-C9-C10-C11 -116°, 4.5
5: N1-C2-C3-C4 103°; C2-C3-C4-C5 68°; N1-C2-O8-C9 -3°; C2-O8-C9-C10 -175°; O8-C9-C10-C11 -114°, 4.6

N=C(C[C@@H]1CO1)OCc1ccc(N)cc1

1: N1-C2-C3-C4 78°; C2-C3-C4-C5 12°; N1-C2-O7-C8 -9°; C2-O7-C8-C9 -79°; O7-C8-C9-C10 -72°, 0.0
2: N1-C2-C3-C4 -25°; C2-C3-C4-C5 143°; N1-C2-O7-C8 2°; C2-O7-C8-C9 84°; O7-C8-C9-C10 -103°, 2.9
3: N1-C2-C3-C4 -23°; C2-C3-C4-C5 144°; N1-C2-O7-C8 -4°; C2-O7-C8-C9 -85°; O7-C8-C9-C10 -83°, 3.0
4: N1-C2-C3-C4 -27°; C2-C3-C4-C5 143°; N1-C2-O7-C8 1°; C2-O7-C8-C9 86°; O7-C8-C9-C10 80°, 3.1
5: N1-C2-C3-C4 -28°; C2-C3-C4-C5 144°; N1-C2-O7-C8 -3°; C2-O7-C8-C9 180°; O7-C8-C9-C10 78°, 4.0

N=C(C[C@@H]1CO1)OCc1cccs1

1: N1-C2-C3-C4 -26°; C2-C3-C4-C5 144°; N1-C2-O7-C8 -1°; C2-O7-C8-C9 178°; O7-C8-C9-C10 -100°, 0.0
2: N1-C2-C3-C4 -113°; C2-C3-C4-C5 -90°; N1-C2-O7-C8 3°; C2-O7-C8-C9 177°; O7-C8-C9-C10 121°, 1.2
3: N1-C2-C3-C4 53°; C2-C3-C4-C5 21°; N1-C2-O7-C8 2°; C2-O7-C8-C9 -179°; O7-C8-C9-C10 111°; hydrogen bond N1-H···O6 2.28 Å, 1.9
4: N1-C2-C3-C4 -117°; C2-C3-C4-C5 -95°; N1-C2-O7-C8 -2°; C2-O7-C8-C9 -84°; O7-C8-C9-C10 96°, 2.0
5: N1-C2-C3-C4 121°; C2-C3-C4-C5 -91°; N1-C2-O7-C8 -2°; C2-O7-C8-C9 -176°; O7-C8-C9-C10 -113°, 2.0

N=C(CC=O)OCC=O

1: N1-C2-C3-C4 -102°; C2-C3-C4-O5 138°; N1-C2-O6-C7 11°; C2-O6-C7-C8 74°; O6-C7-C8-O9 3°, 0.0
2: N1-C2-C3-C4 1°; C2-C3-C4-O5 -1°; N1-C2-O6-C7 -2°; C2-O6-C7-C8 69°; O6-C7-C8-O9 -176°; hydrogen bond N1-H···O5 2.08 Å, 0.1
3: N1-C2-C3-C4 121°; C2-C3-C4-O5 141°; N1-C2-O6-C7 7°; C2-O6-C7-C8 74°; O6-C7-C8-O9 3°, 5.1
4: N1-C2-C3-C4 0°; C2-C3-C4-O5 0°; N1-C2-O6-C7 0°; C2-O6-C7-C8 -180°; O6-C7-C8-O9 0°; hydrogen bond N1-H···O5 2.07 Å, 5.8
5: N1-C2-C3-C4 101°; C2-C3-C4-O5 -5°; N1-C2-O6-C7 -4°; C2-O6-C7-C8 -174°; O6-C7-C8-O9 -168°, 7.7